Geometry (computed, gas phase, Å, at the energy minimum)

40
C17H16BClN2O3
C -1.063 -2.896 -1.356
C -1.100 1.670 1.374
N 0.205 1.381 1.504
C 1.000 -4.749 -1.196
C -0.259 -2.963 -0.216
H 6.130 3.126 0.440
H -3.188 0.420 0.029
H 3.822 5.349 -0.635
H -3.068 -2.275 -0.934
H 0.381 -5.364 -3.167
O 5.241 2.818 0.628
H 0.104 -1.448 1.311
B 4.300 3.689 0.206
H -1.033 4.707 -0.213
H -1.347 -2.425 1.549
C -1.567 2.851 0.766
O 4.616 4.856 -0.404
H -0.858 -0.245 -0.494
C 0.773 -3.885 -0.126
C -2.627 -0.219 0.716
H -3.337 -0.940 1.129
C 1.002 2.301 1.009
C 0.205 -4.698 -2.336
H -2.267 -1.258 -2.124
C -0.716 -1.943 0.792
H 1.806 -5.468 -1.148
Cl -1.827 -3.702 -3.822
H -1.561 0.004 2.586
C 0.660 3.498 0.388
C 2.778 3.362 0.415
H -2.902 1.129 2.374
O 2.360 2.213 1.028
H -2.635 3.010 0.702
C -1.553 -0.967 -0.056
C -2.073 0.637 1.862
C -2.107 -1.826 -1.208
N 1.825 4.155 0.020
C -0.829 -3.769 -2.405
H 1.398 -3.931 0.755
C -0.690 3.796 0.256
SMILES: OB(O)c1nc2ccc(CC[C@H]3Cc4cccc(Cl)c4C3)nc2o1